# Reaction enthalpies from bond strengths, computed (gas phase, 298.15 K, bond dissociation enthalpies in kJ/mol, ±2 kJ/mol)

C=CC(NC=CC#CC)C(F)(F)F + hydrogen sulfide, S -> methanethiol, CS + C#CC=CNC(C=C)C(F)(F)F: ΔH 40 kJ/mol
  broken: C-C in C=CC(NC=CC#CC)C(F)(F)F 468, S-H in hydrogen sulfide, S 380
  formed: C-S in methanethiol, CS 311, C-H in C#CC=CNC(C=C)C(F)(F)F 497